## Bond dissociation enthalpies (computed, gas phase, 298.15 K, from a machine-learned potential, ±0.02 eV)

### COc1cc2ccc(-c3ccccc3)cc2o1

bond	radicals formed	bond dissociation enthalpy (eV)
C-H	COc1[c]c2ccc(-c3ccccc3)cc2o1 + hydrogen atom, [H]	5.246
C-C	COc1cc2cc[c]cc2o1 + phenyl radical, [c]1ccccc1	5.137
C-H	COc1cc2ccc(-c3ccccc3)[c]c2o1 + hydrogen atom, [H]	4.988
C-H	COc1cc2[c]cc(-c3ccccc3)cc2o1 + hydrogen atom, [H]	4.916
C-H	COc1cc2ccc(-c3cc[c]cc3)cc2o1 + hydrogen atom, [H]	4.897
C-H	COc1cc2c[c]c(-c3ccccc3)cc2o1 + hydrogen atom, [H]	4.893
C-H	COc1cc2ccc(-c3c[c]ccc3)cc2o1 + hydrogen atom, [H]	4.878
C-H	COc1cc2ccc(-c3[c]cccc3)cc2o1 + hydrogen atom, [H]	4.875
C-O	methoxy radical, C[O] + [c]1cc2ccc(-c3ccccc3)cc2o1	4.797
C-H	[CH2]Oc1cc2ccc(-c3ccccc3)cc2o1 + hydrogen atom, [H]	4.313
C-O	methyl radical, [CH3] + [O]c1cc2ccc(-c3ccccc3)cc2o1	1.973

### Cc1cccc(CCCl)c1

bond	radicals formed	bond dissociation enthalpy (eV)
C-H	Cc1cc[c]c(CCCl)c1 + hydrogen atom, [H]	4.900
C-H	Cc1[c]ccc(CCCl)c1 + hydrogen atom, [H]	4.894
C-H	Cc1[c]c(CCCl)ccc1 + hydrogen atom, [H]	4.881
C-H	Cc1c[c]cc(CCCl)c1 + hydrogen atom, [H]	4.880
C-C	methyl radical, [CH3] + ClCCc1c[c]ccc1	4.478
C-C	Cc1c[c]ccc1 + [CH2]CCl	4.449
C-H	Cc1cccc(C[CH]Cl)c1 + hydrogen atom, [H]	4.250
C-H	[CH2]c1cccc(CCCl)c1 + hydrogen atom, [H]	3.887
C-H	Cc1cccc([CH]CCl)c1 + hydrogen atom, [H]	3.825
C-Cl	[CH2]Cc1cccc(C)c1 + chlorine atom, [Cl]	3.711
C-C	[CH2]c1cccc(C)c1 + [CH2]Cl	3.331

### O=C(O)CNC(=O)CCO

bond	radicals formed	bond dissociation enthalpy (eV)
O-H	[O]C(=O)CNC(=O)CCO + hydrogen atom, [H]	4.835
C-O	O=[C]CNC(=O)CCO + hydroxyl radical, [OH]	4.793
N-H	O=C(O)C[N]C(=O)CCO + hydrogen atom, [H]	4.750
O-H	[O]CCC(=O)NCC(=O)O + hydrogen atom, [H]	4.659
C-N	[NH]CC(=O)O + O=[C]CCO	4.282
C-O	[CH2]CC(=O)NCC(=O)O + hydroxyl radical, [OH]	4.217
C-H	O=C(O)CNC(=O)[CH]CO + hydrogen atom, [H]	4.170
C-H	O=C(O)CNC(=O)C[CH]O + hydrogen atom, [H]	4.074
C-N	[CH2]C(=O)O + [NH]C(=O)CCO	4.046
C-C	O=[C]NCC(=O)O + [CH2]CO	3.980
C-C	O=[C]O + [CH2]NC(=O)CCO	3.750
C-C	[CH2]C(=O)NCC(=O)O + [CH2]O	3.732
C-H	O=C(O)[CH]NC(=O)CCO + hydrogen atom, [H]	3.658

### CC(=O)NCC(=O)Nc1cccc(C#N)c1

bond	radicals formed	bond dissociation enthalpy (eV)
C-C	CC(=O)NCC(=O)Nc1c[c]ccc1 + [C]#N	5.798
C-H	CC(=O)NCC(=O)Nc1cc[c]c(C#N)c1 + hydrogen atom, [H]	4.994
C-H	CC(=O)NCC(=O)Nc1[c]c(C#N)ccc1 + hydrogen atom, [H]	4.984
C-N	CC(=O)NCC([NH])=O + N#Cc1c[c]ccc1	4.934
C-H	CC(=O)NCC(=O)Nc1[c]ccc(C#N)c1 + hydrogen atom, [H]	4.924
C-H	CC(=O)NCC(=O)Nc1c[c]cc(C#N)c1 + hydrogen atom, [H]	4.907
N-H	CC(=O)[N]CC(=O)Nc1cccc(C#N)c1 + hydrogen atom, [H]	4.736
N-H	CC(=O)NCC(=O)[N]c1cccc(C#N)c1 + hydrogen atom, [H]	4.380
C-H	[CH2]C(=O)NCC(=O)Nc1cccc(C#N)c1 + hydrogen atom, [H]	4.274
C-N	acetyl radical, C[C]=O + N#Cc1cccc(NC(=O)C[NH])c1	4.187
C-N	CC([NH])=O + [CH2]C(=O)Nc1cccc(C#N)c1	4.118
C-C	methyl radical, [CH3] + N#Cc1cccc(NC(=O)CN[C]=O)c1	3.981
C-N	CC(=O)NC[C]=O + N#Cc1cccc([NH])c1	3.871
C-H	CC(=O)N[CH]C(=O)Nc1cccc(C#N)c1 + hydrogen atom, [H]	3.727
C-C	[CH2]NC(C)=O + N#Cc1cccc(N[C]=O)c1	3.687